## Bond dissociation enthalpies (computed, isolated molecules, 298.15 K, machine-learned potential, ±0.02 eV)

### CC#CCCCCC

{"bond": "C-C", "radicals_formed": "methyl radical ([CH3]) + [C]#CCCCCC", "bond_dissociation_enthalpy_ev": 5.420}
{"bond": "C-C", "radicals_formed": "[C]#CC + [CH2]CCCC", "bond_dissociation_enthalpy_ev": 5.389}
{"bond": "C-C", "radicals_formed": "[CH2]C#CC + [CH2]CCC", "bond_dissociation_enthalpy_ev": 3.377}
{"bond": "C-C", "radicals_formed": "[CH2]CC#CC + [CH2]CC", "bond_dissociation_enthalpy_ev": 3.898}
{"bond": "C-C", "radicals_formed": "[CH2]CCC#CC + ethyl radical ([CH2]C)", "bond_dissociation_enthalpy_ev": 3.841}
{"bond": "C-C", "radicals_formed": "[CH2]CCCC#CC + methyl radical ([CH3])", "bond_dissociation_enthalpy_ev": 3.873}
{"bond": "C-H", "radicals_formed": "[CH2]C#CCCCCC + hydrogen atom ([H])", "bond_dissociation_enthalpy_ev": 3.933}
{"bond": "C-H", "radicals_formed": "CC#C[CH]CCCC + hydrogen atom ([H])", "bond_dissociation_enthalpy_ev": 3.842}
{"bond": "C-H", "radicals_formed": "CC#CC[CH]CCC + hydrogen atom ([H])", "bond_dissociation_enthalpy_ev": 4.337}
{"bond": "C-H", "radicals_formed": "CC#CCC[CH]CC + hydrogen atom ([H])", "bond_dissociation_enthalpy_ev": 4.296}
{"bond": "C-H", "radicals_formed": "CC#CCCC[CH]C + hydrogen atom ([H])", "bond_dissociation_enthalpy_ev": 4.280}
{"bond": "C-H", "radicals_formed": "[CH2]CCCCC#CC + hydrogen atom ([H])", "bond_dissociation_enthalpy_ev": 4.397}

### CC(=O)OCN(C)C(=O)CBr

{"bond": "C-C", "radicals_formed": "methyl radical ([CH3]) + CN(CO[C]=O)C(=O)CBr", "bond_dissociation_enthalpy_ev": 4.111}
{"bond": "C-O", "radicals_formed": "acetyl radical (C[C]=O) + CN(C[O])C(=O)CBr", "bond_dissociation_enthalpy_ev": 4.333}
{"bond": "C-O", "radicals_formed": "CC([O])=O + [CH2]N(C)C(=O)CBr", "bond_dissociation_enthalpy_ev": 3.643}
{"bond": "C-N", "radicals_formed": "[CH2]OC(C)=O + C[N]C(=O)CBr", "bond_dissociation_enthalpy_ev": 3.996}
{"bond": "C-N", "radicals_formed": "CC(=O)OC[N]C(=O)CBr + methyl radical ([CH3])", "bond_dissociation_enthalpy_ev": 3.984}
{"bond": "C-N", "radicals_formed": "C[N]COC(C)=O + O=[C]CBr", "bond_dissociation_enthalpy_ev": 3.969}
{"bond": "C-C", "radicals_formed": "CC(=O)OCN(C)[C]=O + [CH2]Br", "bond_dissociation_enthalpy_ev": 3.657}
{"bond": "C-Br", "radicals_formed": "[CH2]C(=O)N(C)COC(C)=O + bromine atom ([Br])", "bond_dissociation_enthalpy_ev": 2.855}
{"bond": "C-H", "radicals_formed": "[CH2]C(=O)OCN(C)C(=O)CBr + hydrogen atom ([H])", "bond_dissociation_enthalpy_ev": 4.319}
{"bond": "C-H", "radicals_formed": "CC(=O)O[CH]N(C)C(=O)CBr + hydrogen atom ([H])", "bond_dissociation_enthalpy_ev": 4.266}
{"bond": "C-H", "radicals_formed": "[CH2]N(COC(C)=O)C(=O)CBr + hydrogen atom ([H])", "bond_dissociation_enthalpy_ev": 4.160}
{"bond": "C-H", "radicals_formed": "CC(=O)OCN(C)C(=O)[CH]Br + hydrogen atom ([H])", "bond_dissociation_enthalpy_ev": 4.172}

### NC(=O)C(NC(=O)c1ccccc1)[N+](=O)[O-]

{"bond": "C-N", "radicals_formed": "amino radical ([NH2]) + O=[C]C(NC(=O)c1ccccc1)[N+](=O)[O-]", "bond_dissociation_enthalpy_ev": 4.625}
{"bond": "C-C", "radicals_formed": "N[C]=O + O=C(N[CH][N+](=O)[O-])c1ccccc1", "bond_dissociation_enthalpy_ev": 3.262}
{"bond": "C-N", "radicals_formed": "NC(=O)[CH][N+](=O)[O-] + [NH]C(=O)c1ccccc1", "bond_dissociation_enthalpy_ev": 4.094}
{"bond": "C-N", "radicals_formed": "[NH]C(C(N)=O)[N+](=O)[O-] + O=[C]c1ccccc1", "bond_dissociation_enthalpy_ev": 4.300}
{"bond": "C-C", "radicals_formed": "NC(=O)C(N[C]=O)[N+](=O)[O-] + phenyl radical ([c]1ccccc1)", "bond_dissociation_enthalpy_ev": 4.533}
{"bond": "N-H", "radicals_formed": "[NH]C(=O)C(NC(=O)c1ccccc1)[N+](=O)[O-] + hydrogen atom ([H])", "bond_dissociation_enthalpy_ev": 5.064}
{"bond": "C-H", "radicals_formed": "NC(=O)[C](NC(=O)c1ccccc1)[N+](=O)[O-] + hydrogen atom ([H])", "bond_dissociation_enthalpy_ev": 3.943}
{"bond": "N-H", "radicals_formed": "NC(=O)C([N]C(=O)c1ccccc1)[N+](=O)[O-] + hydrogen atom ([H])", "bond_dissociation_enthalpy_ev": 4.909}
{"bond": "C-H", "radicals_formed": "NC(=O)C(NC(=O)c1[c]cccc1)[N+](=O)[O-] + hydrogen atom ([H])", "bond_dissociation_enthalpy_ev": 4.832}
{"bond": "C-H", "radicals_formed": "NC(=O)C(NC(=O)c1c[c]ccc1)[N+](=O)[O-] + hydrogen atom ([H])", "bond_dissociation_enthalpy_ev": 4.904}
{"bond": "C-H", "radicals_formed": "NC(=O)C(NC(=O)c1cc[c]cc1)[N+](=O)[O-] + hydrogen atom ([H])", "bond_dissociation_enthalpy_ev": 4.901}
{"bond": "C-N", "radicals_formed": "NC(=O)[CH]NC(=O)c1ccccc1 + O=[N+][O-]", "bond_dissociation_enthalpy_ev": 1.957}

### CC(=O)NCC(=O)CNC(C)=O

{"bond": "C-C", "radicals_formed": "methyl radical ([CH3]) + CC(=O)NCC(=O)CN[C]=O", "bond_dissociation_enthalpy_ev": 3.878}
{"bond": "C-N", "radicals_formed": "acetyl radical (C[C]=O) + CC(=O)NCC(=O)C[NH]", "bond_dissociation_enthalpy_ev": 4.207}
{"bond": "C-N", "radicals_formed": "CC([NH])=O + [CH2]C(=O)CNC(C)=O", "bond_dissociation_enthalpy_ev": 3.896}
{"bond": "C-C", "radicals_formed": "[CH2]NC(C)=O + CC(=O)NC[C]=O", "bond_dissociation_enthalpy_ev": 3.482}
{"bond": "C-H", "radicals_formed": "[CH2]C(=O)NCC(=O)CNC(C)=O + hydrogen atom ([H])", "bond_dissociation_enthalpy_ev": 4.269}
{"bond": "N-H", "radicals_formed": "CC(=O)[N]CC(=O)CNC(C)=O + hydrogen atom ([H])", "bond_dissociation_enthalpy_ev": 4.710}
{"bond": "C-H", "radicals_formed": "CC(=O)N[CH]C(=O)CNC(C)=O + hydrogen atom ([H])", "bond_dissociation_enthalpy_ev": 3.490}

### CC(=O)COCF

{"bond": "C-C", "radicals_formed": "methyl radical ([CH3]) + O=[C]COCF", "bond_dissociation_enthalpy_ev": 3.680}
{"bond": "C-C", "radicals_formed": "acetyl radical (C[C]=O) + [CH2]OCF", "bond_dissociation_enthalpy_ev": 3.476}
{"bond": "C-O", "radicals_formed": "[CH2]C(C)=O + [O]CF", "bond_dissociation_enthalpy_ev": 3.310}
{"bond": "C-O", "radicals_formed": "CC(=O)C[O] + [CH2]F", "bond_dissociation_enthalpy_ev": 4.021}
{"bond": "C-F", "radicals_formed": "[CH2]OCC(C)=O + fluorine atom ([F])", "bond_dissociation_enthalpy_ev": 5.022}
{"bond": "C-H", "radicals_formed": "[CH2]C(=O)COCF + hydrogen atom ([H])", "bond_dissociation_enthalpy_ev": 4.152}
{"bond": "C-H", "radicals_formed": "CC(=O)[CH]OCF + hydrogen atom ([H])", "bond_dissociation_enthalpy_ev": 3.773}
{"bond": "C-H", "radicals_formed": "CC(=O)CO[CH]F + hydrogen atom ([H])", "bond_dissociation_enthalpy_ev": 4.312}

### COP(=O)(OC)c1ccc(-c2ccccc2)cc1

{"bond": "C-O", "radicals_formed": "methyl radical ([CH3]) + COP([O])(=O)c1ccc(-c2ccccc2)cc1", "bond_dissociation_enthalpy_ev": 3.919}
{"bond": "O-P", "radicals_formed": "methoxy radical (C[O]) + CO[P](=O)c1ccc(-c2ccccc2)cc1", "bond_dissociation_enthalpy_ev": 4.740}
{"bond": "C-P", "radicals_formed": "CO[P](=O)OC + [c]1ccc(-c2ccccc2)cc1", "bond_dissociation_enthalpy_ev": 4.512}
{"bond": "C-C", "radicals_formed": "COP(=O)(OC)c1cc[c]cc1 + phenyl radical ([c]1ccccc1)", "bond_dissociation_enthalpy_ev": 5.123}
{"bond": "C-H", "radicals_formed": "[CH2]OP(=O)(OC)c1ccc(-c2ccccc2)cc1 + hydrogen atom ([H])", "bond_dissociation_enthalpy_ev": 4.304}
{"bond": "C-H", "radicals_formed": "COP(=O)(OC)c1[c]cc(-c2ccccc2)cc1 + hydrogen atom ([H])", "bond_dissociation_enthalpy_ev": 4.907}
{"bond": "C-H", "radicals_formed": "COP(=O)(OC)c1c[c]c(-c2ccccc2)cc1 + hydrogen atom ([H])", "bond_dissociation_enthalpy_ev": 4.890}
{"bond": "C-H", "radicals_formed": "COP(=O)(OC)c1ccc(-c2[c]cccc2)cc1 + hydrogen atom ([H])", "bond_dissociation_enthalpy_ev": 4.880}
{"bond": "C-H", "radicals_formed": "COP(=O)(OC)c1ccc(-c2c[c]ccc2)cc1 + hydrogen atom ([H])", "bond_dissociation_enthalpy_ev": 4.888}
{"bond": "C-H", "radicals_formed": "COP(=O)(OC)c1ccc(-c2cc[c]cc2)cc1 + hydrogen atom ([H])", "bond_dissociation_enthalpy_ev": 4.902}